Bond dissociation enthalpies (computed, isolated molecules, 298.15 K, from a machine-learned potential, ±1.6 kJ/mol)

C#CCO (hydroxymethylacetylene)

bond,radicals formed,bond dissociation enthalpy (kJ/mol)
C-O,C#C[CH2] + [OH] (hydroxyl radical),337
C-H,C#C[CH]O + [H] (hydrogen atom),350
O-H,C#CC[O] + [H] (hydrogen atom),445
C-C,[C]#C + [CH2]O,500
C-H,[C]#CCO + [H] (hydrogen atom),558

C#CCOC (methoxymethylacetylene)

bond,radicals formed,bond dissociation enthalpy (kJ/mol)
C-O,C#C[CH2] + C[O] (methoxy radical),301
C-H,C#C[CH]OC + [H] (hydrogen atom),351
C-O,C#CC[O] + [CH3] (methyl radical),355
C-H,C#CCO[CH2] + [H] (hydrogen atom),406
C-C,[C]#C + [CH2]OC,499
C-H,[C]#CCOC + [H] (hydrogen atom),556

C#CF (fluoroacetylene)

bond,radicals formed,bond dissociation enthalpy (kJ/mol)
C-F,[C]#C + [F] (fluorine atom),542
C-H,[C]#CF + [H] (hydrogen atom),556

C#CN(C)C (dimethylaminoacetylene)

bond,radicals formed,bond dissociation enthalpy (kJ/mol)
C-N,C#C[N]C + [CH3] (methyl radical),283
C-H,C#CN([CH2])C + [H] (hydrogen atom),392
C-H,[C]#CN(C)C + [H] (hydrogen atom),472
C-N,[C]#C + C[N]C,474